Distorted molecules: calculated positions (Å) and forces (eV/Å, ±0.009); atoms in the order of the SMILES, hydrogens last

Nc1ccc(-c2ncccc2Cl)cc1

Energy above the relaxed shape: 0.39 eV

atom x y z Fx Fy Fz
N1 -0.19 -2.37 -3.70 -1.25 -1.57 0.55
C2 -0.11 -1.64 -2.50 0.18 -0.49 -1.49
C3 0.79 -0.59 -2.42 -0.38 -0.02 1.03
C4 0.84 0.15 -1.25 0.55 0.81 -0.28
C5 -0.02 -0.07 -0.18 -0.25 -0.48 0.27
C6 -0.04 0.70 1.09 -0.26 0.29 -0.79
N7 -1.26 1.03 1.55 -0.66 0.07 0.92
C8 -1.38 1.75 2.68 2.49 0.45 -0.56
C9 -0.23 2.31 3.37 -2.19 -2.13 -2.60
C10 1.00 1.99 2.88 0.15 -0.52 -0.29
C11 1.07 1.16 1.75 1.22 0.44 0.76
Cl12 2.68 0.71 1.28 0.02 -0.10 -0.13
C13 -0.94 -1.11 -0.32 -1.15 -0.53 1.38
C14 -0.98 -1.89 -1.46 -0.83 -0.94 0.09
H15 0.64 -2.38 -4.26 0.13 -0.08 0.02
H16 -0.65 -3.32 -3.61 0.99 1.78 -0.15
H17 1.45 -0.35 -3.23 0.20 0.05 -0.29
H18 1.53 0.98 -1.20 0.09 0.02 0.07
H19 -2.38 1.97 2.95 -0.57 0.14 0.43
H20 -0.43 2.90 4.18 -0.08 1.39 1.95
H21 1.92 2.29 3.36 0.04 0.15 0.00
H22 -1.64 -1.35 0.52 0.77 0.38 -0.95
H23 -1.72 -2.73 -1.54 0.78 0.89 0.08

Bond to hydrogen, length, relaxed length, force on H away from its neighbour:
N1–H15 1.00 1.01 0.10
N1–H16 1.06 1.01 -2.04
C3–H17 1.07 1.08 0.35
C4–H18 1.08 1.08 0.08
C8–H19 1.06 1.09 0.68
C9–H20 1.02 1.08 2.36
C10–H21 1.08 1.09 0.08
C13–H22 1.12 1.08 -1.28
C14–H23 1.12 1.08 -1.19

C=C(C)[C@@H]1CC[C@H]1B(O)O

Energy above the relaxed shape: 0.30 eV

atom x y z Fx Fy Fz
C1 -1.16 -1.70 1.56 -0.27 1.78 1.14
C2 -0.83 -1.26 0.37 0.88 0.02 -2.54
C3 -0.52 -2.27 -0.77 -1.19 0.47 1.16
C4 -0.65 0.21 0.04 0.19 -0.98 1.11
C5 -1.06 0.83 -1.29 0.50 -0.21 -0.68
C6 0.16 1.76 -1.20 0.95 0.15 -0.67
C7 0.80 0.74 -0.21 -0.33 -0.18 0.38
B8 1.64 1.12 1.06 0.62 0.70 0.44
O9 2.38 2.29 1.14 -0.47 0.56 -1.30
O10 1.69 0.34 2.19 1.02 2.09 -0.59
H11 -1.22 -2.71 1.79 -0.12 -1.55 0.38
H12 -1.38 -0.97 2.35 -0.02 -0.34 -0.10
H13 -0.58 -3.30 -0.36 0.23 0.49 -0.39
H14 0.43 -2.06 -1.22 0.59 -0.11 -0.15
H15 -1.28 -2.16 -1.54 0.06 -0.15 0.03
H16 -1.04 0.76 0.90 -0.21 0.19 -0.22
H17 -2.03 1.26 -1.39 -0.75 0.37 0.05
H18 -0.92 0.11 -2.11 0.03 0.07 0.21
H19 0.76 1.97 -2.13 -0.77 -0.06 0.92
H20 -0.07 2.68 -0.66 -0.06 0.11 -0.19
H21 1.33 -0.01 -0.79 0.25 -0.32 -0.26
H22 2.29 2.87 0.34 0.11 -1.16 1.37
H23 1.19 -0.42 2.06 -1.23 -1.96 -0.11

Bond to hydrogen, length, relaxed length, force on H away from its neighbour:
C1–H11 1.04 1.08 1.60
C1–H12 1.10 1.08 -0.29
C3–H13 1.11 1.09 -0.61
C3–H14 1.07 1.10 0.56
C3–H15 1.09 1.09 -0.08
C4–H16 1.09 1.10 0.00
C5–H17 1.07 1.09 0.83
C5–H18 1.10 1.09 -0.20
C6–H19 1.13 1.08 -1.18
C6–H20 1.09 1.09 0.01
C7–H21 1.09 1.09 0.48
O9–H22 0.99 0.95 -1.79
O10–H23 0.92 0.96 2.31